Distorted molecules: calculated positions (bohr) and forces (hartree/bohr, ±0.00018); atoms in the order of the SMILES, hydrogens last

**CC#C[C@@H](CN)C[S@@](C)=O**

Energy above the relaxed shape: 0.0710 hartree

Positions:
C1 0.126 7.516 0.261
C2 -0.553 4.859 0.559
C3 -1.125 2.665 0.808
C4 -1.807 -0.008 1.031
C5 -3.353 -0.861 -1.274
N6 -3.910 -3.552 -1.111
C7 0.529 -1.650 1.500
S8 2.614 -1.811 -1.203
C9 5.109 -3.449 0.411
O10 1.139 -4.246 -3.504
H11 1.849 7.707 -0.844
H12 0.434 8.402 2.092
H13 -1.371 8.541 -0.705
H14 -3.010 -0.257 2.691
H15 -2.330 -0.344 -2.995
H16 -5.114 0.206 -1.262
H17 -5.487 -3.956 -2.108
H18 -2.470 -4.523 -1.921
H19 -0.027 -3.596 1.893
H20 1.622 -0.896 3.075
H21 5.938 -2.214 1.831
H22 6.510 -3.932 -1.012
H23 4.342 -5.158 1.261

Forces:
C1 0.0003 -0.0001 0.0002
C2 0.0003 -0.0001 0.0000
C3 0.0006 0.0001 0.0001
C4 -0.0007 0.0006 -0.0007
C5 -0.0012 -0.0024 -0.0004
N6 -0.0028 0.0017 0.0025
C7 -0.0075 -0.0042 -0.0044
S8 -0.0347 -0.0550 -0.0553
C9 -0.0011 -0.0065 -0.0078
O10 0.0419 0.0635 0.0694
H11 0.0000 -0.0001 -0.0001
H12 -0.0001 0.0000 -0.0001
H13 -0.0002 0.0002 -0.0001
H14 0.0009 -0.0005 0.0002
H15 0.0008 -0.0004 -0.0003
H16 0.0005 0.0003 0.0003
H17 0.0001 0.0004 0.0005
H18 0.0032 0.0000 -0.0022
H19 -0.0006 0.0008 0.0002
H20 0.0020 -0.0001 -0.0019
H21 -0.0020 0.0016 -0.0007
H22 -0.0003 -0.0005 0.0009
H23 0.0007 0.0007 -0.0004

**C/N=C(\C)c1ccncc1**

Energy above the relaxed shape: 0.1598 hartree

Positions:
C1 -1.553 0.435 -5.657
N2 -0.808 1.259 -2.930
C3 -0.263 -0.415 -1.249
C4 -0.779 -3.440 -2.071
C5 0.157 0.288 1.277
C6 1.012 3.095 1.409
C7 1.313 3.907 3.916
N8 1.642 2.203 6.066
C9 1.075 -0.311 5.680
C10 0.517 -1.339 3.165
H11 -1.842 2.066 -6.673
H12 0.117 -0.502 -6.773
H13 -2.963 -0.709 -5.612
H14 -2.164 -4.007 -0.650
H15 -0.909 -3.931 -3.710
H16 1.114 -4.292 -1.023
H17 0.567 4.447 0.169
H18 1.785 5.853 4.445
H19 1.254 -1.486 7.040
H20 0.174 -3.447 3.063

Forces:
C1 0.1456 0.0335 0.0345
N2 0.0041 -0.0027 -0.0288
C3 -0.0609 -0.0645 -0.1071
C4 0.0944 0.0805 0.2813
C5 0.0539 0.0855 -0.0247
C6 -0.0313 -0.0862 0.1240
C7 0.0315 -0.0451 0.0179
N8 -0.0311 -0.0211 -0.0396
C9 0.0066 0.1224 -0.1306
C10 -0.0074 -0.0225 0.0695
H11 -0.0157 0.0377 -0.0178
H12 -0.0262 0.0112 0.0286
H13 -0.0941 -0.0719 0.0018
H14 -0.0088 -0.0054 -0.0153
H15 -0.0193 -0.0478 -0.1877
H16 -0.0431 0.0093 -0.0364
H17 -0.0092 0.0380 -0.0597
H18 -0.0057 -0.0080 -0.0053
H19 0.0136 -0.0733 0.0996
H20 0.0034 0.0305 -0.0039

**CC(=O)[C@@H](O)[C@@H](C)O**

Energy above the relaxed shape: 0.0087 hartree

Positions:
C1 -1.003 -0.411 4.288
C2 -1.775 1.172 2.213
O3 -2.585 3.310 2.488
C4 -1.324 0.225 -0.501
O5 -1.897 2.165 -2.231
C6 1.430 -0.717 -0.903
C7 1.770 -1.729 -3.635
O8 3.076 1.330 -0.372
H9 -1.498 -2.380 3.903
H10 -1.852 0.267 6.064
H11 1.080 -0.304 4.551
H12 -2.528 -1.389 -0.773
H13 -2.629 3.540 -1.226
H14 1.801 -2.185 0.382
H15 1.341 -0.153 -4.890
H16 0.551 -3.282 -3.969
H17 3.698 -2.171 -3.842
H18 2.529 2.747 -1.386

Forces:
C1 0.0125 -0.0188 0.0363
C2 0.0064 0.0305 -0.0341
O3 -0.0031 -0.0057 -0.0006
C4 0.0092 0.0044 0.0066
O5 -0.0008 0.0032 0.0074
C6 -0.0208 0.0290 -0.0309
C7 -0.0089 0.0396 0.0259
O8 0.0038 -0.0041 -0.0002
H9 0.0016 0.0011 0.0046
H10 0.0014 -0.0057 -0.0084
H11 -0.0122 -0.0006 -0.0061
H12 -0.0120 -0.0101 -0.0042
H13 0.0053 -0.0097 -0.0035
H14 0.0083 -0.0167 0.0206
H15 -0.0028 -0.0042 -0.0036
H16 -0.0097 -0.0158 -0.0058
H17 0.0226 -0.0115 -0.0054
H18 -0.0008 -0.0049 0.0013

**C=C[C@@H](N/C=C\[C@H]1CO1)C(C)(C)C**

Energy above the relaxed shape: 0.0351 hartree

Positions:
C1 4.552 -2.744 -1.640
C2 2.726 -1.012 -1.573
C3 0.074 -1.536 -0.692
N4 -0.503 -0.093 1.585
C5 0.635 -0.825 3.815
C6 1.189 0.635 5.820
C7 0.901 3.408 5.982
C8 2.595 5.147 4.635
O9 0.070 4.737 3.761
C10 -1.961 -1.079 -2.735
C11 -4.513 -1.974 -1.727
C12 -2.142 1.717 -3.441
C13 -1.642 -2.743 -4.914
H14 6.451 -2.278 -2.222
H15 4.179 -4.688 -1.117
H16 3.154 0.927 -2.087
H17 -0.033 -3.537 -0.174
H18 -0.540 1.801 1.361
H19 1.003 -2.833 3.942
H20 1.904 -0.287 7.496
H21 0.047 4.125 7.703
H22 2.946 7.022 5.374
H23 4.052 4.339 3.445
H24 -4.452 -3.985 -1.274
H25 -5.040 -0.948 -0.024
H26 -5.975 -1.688 -3.150
H27 -2.714 2.876 -1.836
H28 -3.563 1.966 -4.914
H29 -0.356 2.439 -4.172
H30 -2.794 -2.445 -6.486
H31 0.464 -1.965 -5.942
H32 -1.070 -4.611 -4.623

Forces:
C1 -0.0011 0.0002 0.0003
C2 0.0001 -0.0009 -0.0007
C3 0.0014 -0.0021 -0.0019
N4 -0.0005 -0.0009 -0.0009
C5 0.0000 0.0008 0.0004
C6 -0.0004 -0.0003 -0.0007
C7 0.0001 -0.0002 0.0001
C8 0.0005 -0.0003 -0.0004
O9 -0.0001 0.0002 -0.0001
C10 -0.0266 0.0036 0.0276
C11 -0.0079 0.0081 0.0161
C12 0.0006 -0.0028 -0.0041
C13 0.1234 0.0477 -0.0562
H14 0.0005 0.0001 0.0000
H15 0.0002 0.0002 -0.0001
H16 -0.0001 0.0000 -0.0001
H17 0.0000 0.0002 0.0001
H18 0.0000 0.0007 0.0000
H19 0.0001 -0.0006 0.0000
H20 0.0000 -0.0001 0.0001
H21 -0.0001 0.0001 0.0000
H22 -0.0001 0.0001 0.0001
H23 -0.0002 0.0002 0.0003
H24 0.0004 0.0003 0.0001
H25 -0.0026 -0.0006 0.0014
H26 0.0004 0.0003 0.0000
H27 0.0001 -0.0011 0.0002
H28 0.0002 0.0002 0.0001
H29 0.0001 -0.0005 -0.0003
H30 -0.0311 -0.0003 -0.0165
H31 -0.0519 -0.0208 0.0234
H32 -0.0057 -0.0317 0.0118

**N#CCc1ccncc1**

Energy above the relaxed shape: 0.0125 hartree

Positions:
N1 -6.284 0.254 2.322
C2 -4.418 1.219 1.917
C3 -1.999 2.484 1.290
C4 -0.155 0.549 0.212
C5 0.095 0.311 -2.376
C6 1.725 -1.483 -3.314
N7 3.316 -2.846 -1.972
C8 3.132 -2.425 0.567
C9 1.507 -0.835 1.759
H10 -2.321 4.052 0.091
H11 -1.228 3.274 3.065
H12 -1.187 1.336 -3.619
H13 1.930 -1.783 -5.470
H14 4.493 -3.592 1.730
H15 1.446 -0.545 3.760

Forces:
N1 -0.0492 -0.0265 0.0120
C2 0.0552 0.0347 -0.0161
C3 0.0048 -0.0261 0.0318
C4 0.0076 0.0173 0.0022
C5 -0.0253 0.0020 0.0036
C6 0.0183 -0.0072 -0.0643
N7 -0.0065 0.0052 0.0326
C8 0.0447 -0.0440 0.0038
C9 -0.0260 0.0211 -0.0131
H10 -0.0043 0.0115 -0.0169
H11 -0.0035 -0.0050 -0.0072
H12 0.0063 -0.0016 0.0011
H13 -0.0083 0.0071 0.0378
H14 -0.0172 0.0161 -0.0146
H15 0.0034 -0.0046 0.0073

**C#CC[C@@H](CC(=C)C)C(=O)O**

Energy above the relaxed shape: 0.0122 hartree

Positions:
C1 0.579 6.598 1.374
C2 -0.171 4.858 0.184
C3 -1.164 2.803 -1.371
C4 0.906 0.840 -1.925
C5 1.901 -0.403 0.531
C6 0.026 -1.547 2.167
C7 -0.642 -0.562 4.375
C8 -1.244 -3.961 1.370
C9 0.024 -1.133 -3.775
O10 -2.122 -1.117 -4.620
O11 1.750 -2.807 -4.368
H12 1.309 8.177 2.533
H13 -2.736 1.891 -0.371
H14 -1.948 3.504 -3.103
H15 2.532 1.745 -2.863
H16 3.325 -1.760 -0.028
H17 2.957 1.120 1.557
H18 -1.953 -1.443 5.648
H19 0.245 1.232 5.012
H20 0.201 -5.408 0.817
H21 -2.378 -4.741 2.810
H22 -2.423 -3.667 -0.306
H23 0.997 -3.993 -5.660

Forces:
C1 0.0276 0.0565 0.0424
C2 -0.0186 -0.0311 -0.0274
C3 0.0046 -0.0120 0.0091
C4 0.0067 -0.0024 0.0019
C5 0.0339 0.0340 -0.0107
C6 -0.0289 -0.0227 0.0169
C7 0.0176 0.0298 0.0123
C8 0.0270 -0.0055 -0.0323
C9 -0.0464 0.0259 0.0026
O10 0.0169 -0.0085 -0.0008
O11 0.0046 -0.0382 -0.0309
H12 -0.0110 -0.0230 -0.0174
H13 0.0043 0.0005 -0.0015
H14 -0.0021 0.0058 -0.0096
H15 -0.0044 0.0000 0.0059
H16 0.0033 -0.0066 -0.0009
H17 -0.0111 -0.0125 -0.0058
H18 -0.0046 -0.0029 0.0004
H19 -0.0084 -0.0145 -0.0038
H20 -0.0108 0.0109 0.0042
H21 -0.0129 -0.0066 0.0177
H22 0.0005 -0.0006 0.0020
H23 0.0119 0.0238 0.0255

**C=C[C@@H](N/C=C/C#CC)SC**

Energy above the relaxed shape: 0.0121 hartree

Positions:
C1 3.045 -1.641 -2.952
C2 1.411 0.077 -3.909
C3 0.335 2.331 -2.535
N4 0.957 2.275 0.104
C5 -0.441 0.817 1.815
C6 -1.943 -1.092 1.284
C7 -3.226 -2.515 3.105
C8 -4.272 -3.737 4.673
C9 -5.621 -5.286 6.617
S10 1.356 5.192 -3.942
C11 4.727 4.760 -3.961
H12 3.775 -1.384 -1.067
H13 3.782 -3.129 -4.054
H14 0.713 -0.138 -5.834
H15 -1.717 2.350 -2.815
H16 1.355 4.008 0.799
H17 -0.188 1.313 3.812
H18 -2.176 -1.569 -0.687
H19 -6.385 -6.979 5.784
H20 -7.247 -4.137 7.365
H21 -4.372 -5.773 8.120
H22 5.296 3.317 -5.168
H23 5.371 4.444 -2.002
H24 5.558 6.679 -4.520

Forces:
C1 -0.0160 0.0371 0.0029
C2 0.0055 -0.0181 -0.0023
C3 0.0011 -0.0215 0.0013
N4 -0.0018 0.0024 0.0235
C5 0.0221 0.0286 0.0166
C6 -0.0095 -0.0112 -0.0292
C7 0.0129 0.0139 -0.0148
C8 -0.0294 -0.0366 0.0416
C9 -0.0140 0.0354 -0.0175
S10 0.0020 0.0144 -0.0103
C11 0.0054 0.0553 0.0308
H12 -0.0011 -0.0019 0.0034
H13 0.0035 -0.0142 -0.0112
H14 0.0020 0.0002 0.0026
H15 -0.0016 -0.0003 -0.0004
H16 -0.0008 -0.0022 -0.0016
H17 0.0030 0.0017 -0.0105
H18 -0.0030 -0.0053 -0.0013
H19 -0.0015 -0.0057 -0.0030
H20 0.0164 -0.0132 -0.0042
H21 0.0076 -0.0033 0.0118
H22 0.0105 -0.0229 -0.0206
H23 -0.0010 -0.0032 -0.0106
H24 -0.0125 -0.0293 0.0031

**CC(=O)/C=C/C=C\Cl**

Energy above the relaxed shape: 0.0579 hartree

Positions:
C1 3.915 -1.466 1.597
C2 3.678 0.827 0.225
O3 5.632 2.269 -0.221
C4 1.105 1.580 -0.671
C5 -1.032 0.171 -0.226
C6 -3.354 1.114 -1.225
C7 -5.572 -0.108 -0.895
Cl8 -5.768 -2.907 0.612
H9 6.002 -1.894 2.058
H10 3.382 -3.213 0.379
H11 2.874 -1.688 3.177
H12 1.070 3.475 -1.773
H13 -0.575 -1.380 0.621
H14 -3.616 3.046 -2.258
H15 -7.241 0.504 -1.584

Forces:
C1 0.0784 -0.0860 -0.0409
C2 0.0459 0.0921 -0.0386
O3 -0.0774 -0.0536 0.0142
C4 0.0061 0.0318 -0.0155
C5 0.0351 0.1292 -0.0684
C6 -0.0423 0.0176 -0.0081
C7 0.0574 -0.0036 0.0088
Cl8 -0.0028 -0.0176 0.0097
H9 -0.0332 0.0129 -0.0045
H10 0.0045 0.0304 0.0136
H11 -0.0370 0.0015 0.0545
H12 -0.0011 -0.0359 0.0216
H13 -0.0014 -0.1004 0.0530
H14 0.0183 -0.0394 0.0214
H15 -0.0506 0.0212 -0.0208